Bonds broken and formed (calculated, gas phase, 298.15 K, bond dissociation enthalpies in kJ/mol, machine-learned potential, ±2 kJ/mol)

FC1CCCC1C1CC1 + methane (C) -> methylcyclopropane (CC1CC1) + fluorocyclopentane (FC1CCCC1)
Broken: C-C in FC1CCCC1C1CC1 401, C-H in methane (C) 438
Formed: C-C in methylcyclopropane (CC1CC1) 412, C-H in fluorocyclopentane (FC1CCCC1) 407
ΔH = 839 - 819 = 20 kJ/mol

FC1CCCC1F + chlorine (ClCl) -> FC1CC(Cl)CC1F + hydrogen chloride (Cl)
Broken: C-H in FC1CCCC1F 408, Cl-Cl in chlorine (ClCl) 242
Formed: C-Cl in FC1CC(Cl)CC1F 341, H-Cl in hydrogen chloride (Cl) 431
ΔH = 650 - 772 = -122 kJ/mol